**Bonds broken and formed (computed, isolated molecules, 298.15 K, bond dissociation enthalpies in kcal/mol, ±0.6 kcal/mol)**

COc1ccc(CC(N)C#N)cc1 + hydrogen peroxide (OO) -> COc1ccc(CC(N)(O)C#N)cc1 + water (O): ΔH -68.3 kcal/mol
  broken: C-H in COc1ccc(CC(N)C#N)cc1 84.2, O-O in hydrogen peroxide (OO) 50.1
  formed: C-O in COc1ccc(CC(N)(O)C#N)cc1 84.0, H-O in water (O) 118.6